**Computed enthalpies of homolysis (gas phase, 298.15 K, ±1.8 kJ/mol)**

CC1CSCS1:

bond	radicals formed	enthalpy of homolysis (kJ/mol)
C-C	[CH3] + [CH]1CSCS1	342
C-H	CC1CS[CH]S1 + [H]	362
C-H	C[C]1CSCS1 + [H]	381
C-H	CC1[CH]SCS1 + [H]	383
C-H	[CH2]C1CSCS1 + [H]	420

CN(C)C1COC1=O:

bond	radicals formed	enthalpy of homolysis (kJ/mol)
C-N	[CH3] + C[N]C1COC1=O	325
C-N	C[N]C + O=C1[CH]CO1	331
C-H	CN(C)[C]1COC1=O + [H]	352
C-H	[CH2]N(C)C1COC1=O + [H]	391
C-H	CN(C)C1[CH]OC1=O + [H]	422